# Calculated conformers (gas phase, atoms numbered as in the SMILES, hydrogens last, ±0.1 kcal/mol)

## C=C[C@@H](CC(=O)O)N/C=C/c1ccncc1

| conformer | shape | relative energy (kcal/mol) |
| --- | --- | --- |
| 1 | C1-C2-C3-C4 107°; C2-C3-C4-C5 61°; C3-C4-C5-O6 14°; C4-C5-O7-H23 -178°; C2-C3-N8-C9 163° | 0.00 |
| 2 | C1-C2-C3-C4 10°; C2-C3-C4-C5 63°; C3-C4-C5-O6 34°; C4-C5-O7-H23 -178°; C2-C3-N8-C9 160°; hydrogen bond N8-H···O6 2.22 Å | 0.71 |
| 3 | C1-C2-C3-C4 -123°; C2-C3-C4-C5 -66°; C3-C4-C5-O6 -13°; C4-C5-O7-H23 178°; C2-C3-N8-C9 75° | 1.19 |
| 4 | C1-C2-C3-C4 115°; C2-C3-C4-C5 -67°; C3-C4-C5-O6 124°; C4-C5-O7-H23 -180°; C2-C3-N8-C9 158° | 1.22 |
| 5 | C1-C2-C3-C4 116°; C2-C3-C4-C5 -171°; C3-C4-C5-O6 94°; C4-C5-O7-H23 178°; C2-C3-N8-C9 65° | 1.80 |

## C=C[C@@H](CC(C)=O)N/C=C/C

| conformer | shape | relative energy (kcal/mol) |
| --- | --- | --- |
| 1 | C1-C2-C3-C4 2°; C2-C3-C4-C5 -178°; C3-C4-C5-C6 -165°; C2-C3-N8-C9 -70°; C3-N8-C9-C10 -136° | 0.00 |
| 2 | C1-C2-C3-C4 114°; C2-C3-C4-C5 176°; C3-C4-C5-C6 52°; C2-C3-N8-C9 67°; C3-N8-C9-C10 14° | 0.71 |
| 3 | C1-C2-C3-C4 107°; C2-C3-C4-C5 -77°; C3-C4-C5-C6 156°; C2-C3-N8-C9 159°; C3-N8-C9-C10 10° | 0.76 |
| 4 | C1-C2-C3-C4 -117°; C2-C3-C4-C5 -66°; C3-C4-C5-C6 168°; C2-C3-N8-C9 71°; C3-N8-C9-C10 9° | 1.06 |
| 5 | C1-C2-C3-C4 -2°; C2-C3-C4-C5 -67°; C3-C4-C5-C6 -50°; C2-C3-N8-C9 166°; C3-N8-C9-C10 -16° | 1.12 |

## C=C[C@@H](CC(C)=O)N/C=C\C#CC

| conformer | shape | relative energy (kcal/mol) |
| --- | --- | --- |
| 1 | C1-C2-C3-C4 3°; C2-C3-C4-C5 -178°; C3-C4-C5-C6 -153°; C2-C3-N8-C9 -64°; C3-N8-C9-C10 -133° | 0.00 |
| 2 | C1-C2-C3-C4 113°; C2-C3-C4-C5 -176°; C3-C4-C5-C6 178°; C2-C3-N8-C9 52°; C3-N8-C9-C10 148°; hydrogen bond N8-H···O7 2.23 Å | 0.57 |
| 3 | C1-C2-C3-C4 -118°; C2-C3-C4-C5 180°; C3-C4-C5-C6 50°; C2-C3-N8-C9 71°; C3-N8-C9-C10 -151° | 0.84 |
| 4 | C1-C2-C3-C4 -135°; C2-C3-C4-C5 -80°; C3-C4-C5-C6 -163°; C2-C3-N8-C9 171°; C3-N8-C9-C10 -15° | 1.03 |
| 5 | C1-C2-C3-C4 109°; C2-C3-C4-C5 -66°; C3-C4-C5-C6 125°; C2-C3-N8-C9 60°; C3-N8-C9-C10 152° | 1.85 |

## C=C[C@@H](CC(C)=O)N/C=C\C(C)(C)C

| conformer | shape | relative energy (kcal/mol) |
| --- | --- | --- |
| 1 | C1-C2-C3-C4 116°; C2-C3-C4-C5 64°; C3-C4-C5-C6 -171°; C2-C3-N8-C9 68°; C3-N8-C9-C10 -149°; hydrogen bond N8-H···O7 2.19 Å | 0.00 |
| 2 | C1-C2-C3-C4 3°; C2-C3-C4-C5 -177°; C3-C4-C5-C6 -164°; C2-C3-N8-C9 -69°; C3-N8-C9-C10 -146° | 0.44 |
| 3 | C1-C2-C3-C4 -111°; C2-C3-C4-C5 -171°; C3-C4-C5-C6 97°; C2-C3-N8-C9 76°; C3-N8-C9-C10 159°; hydrogen bond N8-H···O7 2.21 Å | 1.11 |
| 4 | C1-C2-C3-C4 108°; C2-C3-C4-C5 -74°; C3-C4-C5-C6 160°; C2-C3-N8-C9 163°; C3-N8-C9-C10 -157° | 2.76 |
| 5 | C1-C2-C3-C4 107°; C2-C3-C4-C5 -66°; C3-C4-C5-C6 120°; C2-C3-N8-C9 65°; C3-N8-C9-C10 151° | 2.81 |

## C=C[C@@H](CC(C)=O)N/C=C\C(C)=O

| conformer | shape | relative energy (kcal/mol) |
| --- | --- | --- |
| 1 | C1-C2-C3-C4 2°; C2-C3-C4-C5 -178°; C3-C4-C5-C6 -117°; C2-C3-N8-C9 135°; C3-N8-C9-C10 172°; hydrogen bond N8-H···O13 1.87 Å | 0.00 |
| 2 | C1-C2-C3-C4 115°; C2-C3-C4-C5 -175°; C3-C4-C5-C6 -119°; C2-C3-N8-C9 96°; C3-N8-C9-C10 -177°; hydrogen bond N8-H···O13 1.83 Å | 0.48 |
| 3 | C1-C2-C3-C4 111°; C2-C3-C4-C5 -73°; C3-C4-C5-C6 158°; C2-C3-N8-C9 54°; C3-N8-C9-C10 176°; hydrogen bond N8-H···O13 1.86 Å | 0.83 |
| 4 | C1-C2-C3-C4 104°; C2-C3-C4-C5 -74°; C3-C4-C5-C6 158°; C2-C3-N8-C9 126°; C3-N8-C9-C10 177°; hydrogen bond N8-H···O13 1.87 Å | 1.08 |
| 5 | C1-C2-C3-C4 1°; C2-C3-C4-C5 -176°; C3-C4-C5-C6 -109°; C2-C3-N8-C9 -55°; C3-N8-C9-C10 -164°; hydrogen bond N8-H···O13 1.90 Å | 1.12 |

## C=C[C@@H](CC(C)=O)N/C=C\[C@@H]1CO1

| conformer | shape | relative energy (kcal/mol) |
| --- | --- | --- |
| 1 | C1-C2-C3-C4 2°; C2-C3-C4-C5 -172°; C3-C4-C5-C6 -148°; C2-C3-N8-C9 -61°; C3-N8-C9-C10 -147°; hydrogen bond N8-H···O13 2.19 Å | 0.00 |
| 2 | C1-C2-C3-C4 121°; C2-C3-C4-C5 178°; C3-C4-C5-C6 49°; C2-C3-N8-C9 65°; C3-N8-C9-C10 -155°; hydrogen bond N8-H···O13 2.04 Å | 0.16 |
| 3 | C1-C2-C3-C4 -128°; C2-C3-C4-C5 -72°; C3-C4-C5-C6 173°; C2-C3-N8-C9 -69°; C3-N8-C9-C10 159°; hydrogen bond N8-H···O13 2.06 Å | 0.24 |
| 4 | C1-C2-C3-C4 120°; C2-C3-C4-C5 66°; C3-C4-C5-C6 106°; C2-C3-N8-C9 62°; C3-N8-C9-C10 156°; hydrogen bond N8-H···O13 2.02 Å | 0.47 |
| 5 | C1-C2-C3-C4 107°; C2-C3-C4-C5 -77°; C3-C4-C5-C6 160°; C2-C3-N8-C9 -66°; C3-N8-C9-C10 154°; hydrogen bond N8-H···O13 2.06 Å | 0.85 |